Tautomeric equilibria, computed (gas phase, 298.15 K, ±0.5 kcal/mol):

tautomer A	tautomer B	ΔH (A to B) (kcal/mol)	ΔG (A to B) (kcal/mol)	B at equilibrium (%)
O=C(O)COC(=O)CC(=O)O	O=C(O)C=C(O)OCC(=O)O	8.9	9.7	<1
O=C(O)COC(=O)CC(=O)O	O=C(O)C=C(O)OC=C(O)O	35.1	36.0	<1
O=C(O)COC(=O)CC(=O)O	O=C(O)COC(=O)C=C(O)O	7.5	8.1	<1
O=C(O)COC(=O)CC(=O)O	O=C(O)CC(=O)OC=C(O)O	23.3	23.1	<1